Computed geometry and vibrations (gas phase, Å, at the energy minimum)

**CSCOC=O, C3H6O2S**

Vibrational wavenumbers, cm⁻¹: 38, 100, 151, 219, 244, 342, 361, 711, 747, 874, 901, 938, 980, 1031, 1043, 1197, 1262, 1340, 1365, 1400, 1474, 1482, 1494, 1784, 3051, 3072, 3078, 3138, 3143, 3157
Zero-point energy: 57.4 kcal/mol
Entropy at 298.15 K (vibrations below 60 cm^-1 counted as 60): 357.4 J/(mol K)
Rotational constants (GHz): 8.128, 1.399, 1.312

12
CSCOC=O
C 1.1757 -0.8437 -1.5564
S -0.5430 -1.2411 -1.1937
C -0.9060 0.0949 -0.0812
O -0.1929 -0.0897 1.1585
C -0.4436 0.8491 2.0791
O -1.1924 1.7761 1.9428
H 1.5202 -1.5681 -2.2894
H 1.2543 0.1555 -1.9793
H 1.7840 -0.9229 -0.6601
H -0.6196 1.0533 -0.5098
H -1.9767 0.0954 0.1095
H 0.1400 0.6412 2.9798

**C[C@@H]1C=CCOO1, C5H8O2**

Vibrational wavenumbers, cm⁻¹: 140, 225, 285, 344, 358, 476, 506, 583, 685, 810, 854, 870, 932, 952, 972, 1031, 1066, 1077, 1128, 1167, 1206, 1269, 1337, 1350, 1387, 1409, 1423, 1478, 1493, 1507, 1704, 3019, 3025, 3050, 3088, 3133, 3141, 3172, 3194
Zero-point energy: 78.4 kcal/mol
Entropy at 298.15 K (vibrations below 60 cm^-1 counted as 60): 330.1 J/(mol K)
Rotational constants (GHz): 4.995, 2.548, 1.861

15
C[C@@H]1C=CCOO1
C 0.0175 -0.0786 2.1203
C -0.3394 -0.4950 0.7076
C 0.8609 -0.5426 -0.1917
C 0.8323 0.0462 -1.3844
C -0.4410 0.6562 -1.8814
O -1.5478 0.1887 -1.1328
O -1.2461 0.5037 0.2528
H -0.8785 -0.0154 2.7336
H 0.6909 -0.8131 2.5592
H 0.5129 0.8905 2.1118
H -0.8534 -1.4614 0.7172
H 1.7490 -1.0417 0.1741
H 1.7043 0.0820 -2.0232
H -0.4034 1.7491 -1.8628
H -0.6582 0.3317 -2.9001

**CC(=O)c1cccc(C(=O)OC[N+](=O)[O-])c1, C10H9NO5**

Vibrational wavenumbers, cm⁻¹: 25, 34, 46, 53, 96, 121, 143, 175, 179, 214, 294, 328, 353, 367, 422, 446, 452, 490, 557, 575, 604, 604, 674, 696, 714, 761, 782, 836, 848, 918, 944, 969, 971, 1017, 1019, 1049, 1076, 1105, 1110, 1114, 1178, 1186, 1252, 1305, 1319, 1325, 1350, 1385, 1399, 1412, 1465, 1476, 1478, 1488, 1520, 1632, 1642, 1654, 1751, 1805, 3048, 3119, 3125, 3169, 3198, 3206, 3213, 3214, 3226
Zero-point energy: 115.4 kcal/mol
Entropy at 298.15 K (vibrations below 60 cm^-1 counted as 60): 510.5 J/(mol K)
Rotational constants (GHz): 1.341, 0.236, 0.214

25
CC(=O)c1cccc(C(=O)OC[N+](=O)[O-])c1
C -3.0623 1.1411 2.1387
C -1.6834 1.3799 2.6947
O -1.5181 1.9529 3.7516
C -0.5030 0.8943 1.9104
C 0.7785 1.1435 2.4100
C 1.8996 0.7159 1.7152
C 1.7571 0.0292 0.5135
C 0.4820 -0.2257 0.0149
C 0.2599 -0.9518 -1.2531
O -0.8090 -1.1821 -1.7484
O 1.4337 -1.3668 -1.8223
C 1.2873 -1.9798 -3.0555
N 1.0917 -0.9547 -4.1511
O 1.0354 0.2189 -3.8506
O 1.0108 -1.4289 -5.2707
C -0.6462 0.2092 0.7097
H -3.7922 1.5536 2.8267
H -3.1668 1.6137 1.1621
H -3.2423 0.0742 2.0074
H 0.8679 1.6770 3.3454
H 2.8869 0.9160 2.1052
H 2.6246 -0.3038 -0.0351
H 0.4189 -2.6275 -3.1127
H 2.2078 -2.4973 -3.2951
H -1.6187 -0.0011 0.2891

**CS(=O)(=O)[C@@H]1CCC[C@H]1CCO, C8H16O3S**

Vibrational wavenumbers, cm⁻¹: 53, 79, 95, 153, 177, 188, 206, 219, 255, 273, 312, 334, 380, 390, 487, 504, 527, 560, 612, 645, 710, 768, 851, 875, 890, 899, 934, 940, 964, 972, 980, 1018, 1041, 1082, 1106, 1113, 1121, 1153, 1164, 1201, 1225, 1259, 1272, 1284, 1300, 1312, 1336, 1349, 1353, 1359, 1362, 1384, 1405, 1419, 1444, 1462, 1464, 1477, 1489, 1497, 1508, 1513, 3015, 3023, 3027, 3037, 3053, 3063, 3064, 3066, 3086, 3091, 3104, 3108, 3123, 3167, 3180, 3742
Zero-point energy: 152.5 kcal/mol
Entropy at 298.15 K (vibrations below 60 cm^-1 counted as 60): 459.1 J/(mol K)
Rotational constants (GHz): 0.966, 0.849, 0.545

28
CS(=O)(=O)[C@@H]1CCC[C@H]1CCO
C -1.5994 2.6964 -0.0391
S -1.5513 0.9657 0.3155
O -1.5121 0.8367 1.7532
O -2.6168 0.3232 -0.3992
C 0.0152 0.4283 -0.3421
C -0.0018 0.4316 -1.8818
C -0.3077 -1.0165 -2.2552
C 0.4947 -1.7978 -1.2241
C 0.2940 -1.0398 0.0990
C 1.4902 -1.1930 1.0337
C 1.2970 -0.6977 2.4580
O 1.1743 0.7121 2.5477
H -2.5363 3.0526 0.3828
H -1.5842 2.8561 -1.1127
H -0.7573 3.1789 0.4497
H 0.7478 1.1122 0.0861
H -0.7123 1.1403 -2.3043
H 0.9926 0.7087 -2.2352
H -0.0342 -1.2505 -3.2824
H -1.3733 -1.2063 -2.1280
H 1.5554 -1.7749 -1.4895
H 0.1975 -2.8417 -1.1385
H -0.5949 -1.4367 0.5976
H 1.7418 -2.2568 1.0836
H 2.3545 -0.6848 0.5958
H 0.4239 -1.1829 2.9033
H 2.1683 -0.9767 3.0505
H 0.2342 0.9135 2.4753

**N#CCOC(=O)NCS, C4H6N2O2S**

Vibrational wavenumbers, cm⁻¹: 39, 46, 80, 99, 221, 237, 296, 329, 353, 375, 486, 523, 619, 680, 712, 783, 801, 914, 934, 1042, 1056, 1082, 1173, 1252, 1305, 1319, 1340, 1407, 1468, 1476, 1546, 1805, 2303, 2703, 3100, 3107, 3162, 3173, 3634
Zero-point energy: 67.2 kcal/mol
Entropy at 298.15 K (vibrations below 60 cm^-1 counted as 60): 415.5 J/(mol K)
Rotational constants (GHz): 2.509, 0.743, 0.636

15
N#CCOC(=O)NCS
N 2.4849 -2.0914 1.5464
C 1.9118 -2.0128 0.5464
C 1.1783 -1.9421 -0.7244
O -0.1059 -1.3620 -0.5487
C -0.0868 -0.0031 -0.4673
O 0.9104 0.6644 -0.5896
N -1.3397 0.4707 -0.2620
C -1.4949 1.8572 0.0964
S -1.0475 2.2632 1.8111
H 1.7633 -1.3721 -1.4416
H 1.0035 -2.9474 -1.0941
H -2.0114 -0.1925 0.0844
H -2.5388 2.1337 -0.0155
H -0.8941 2.4553 -0.5796
H 0.2667 2.0790 1.6382

**CC(=O)NCC(=O)CCCO, C7H13NO3**

Vibrational wavenumbers, cm⁻¹: 16, 35, 41, 52, 72, 104, 169, 188, 213, 264, 279, 292, 364, 448, 461, 492, 504, 624, 643, 669, 766, 822, 898, 915, 988, 995, 1011, 1055, 1062, 1080, 1106, 1132, 1185, 1194, 1237, 1253, 1266, 1283, 1324, 1370, 1395, 1407, 1423, 1453, 1461, 1478, 1481, 1486, 1498, 1537, 1550, 1739, 1771, 3024, 3030, 3038, 3058, 3059, 3061, 3072, 3096, 3114, 3142, 3152, 3628, 3864
Zero-point energy: 127.1 kcal/mol
Entropy at 298.15 K (vibrations below 60 cm^-1 counted as 60): 483.9 J/(mol K)
Rotational constants (GHz): 2.589, 0.411, 0.399

24
CC(=O)NCC(=O)CCCO
C 0.4993 3.7722 2.1941
C -0.4666 2.7105 1.7330
O -1.6084 2.6374 2.1562
N 0.0134 1.8293 0.8231
C -0.8003 0.7553 0.3358
C -0.0354 -0.0552 -0.6829
O 1.1265 0.1899 -0.9331
C -0.8054 -1.1581 -1.3620
C 0.0783 -2.2011 -2.0281
C 0.8918 -2.9986 -1.0311
O -0.0155 -3.5847 -0.1016
H 0.7194 3.6039 3.2462
H 0.0167 4.7418 2.1058
H 1.4294 3.7744 1.6305
H 0.9568 1.8754 0.4776
H -1.1095 0.0869 1.1447
H -1.7247 1.1280 -0.1128
H -1.4479 -0.6735 -2.1030
H -1.4718 -1.6234 -0.6353
H -0.5525 -2.8853 -2.5959
H 0.7622 -1.7175 -2.7252
H 1.4559 -3.7724 -1.5572
H 1.6006 -2.3462 -0.5172
H 0.4878 -4.0890 0.5382